**Computed conformers of CSc1nc(CN)c[nH]1 (gas phase, atoms numbered as in the SMILES, hydrogens last, ±0.4 kJ/mol)**

conformer: shape, relative energy (kJ/mol)
1: C1-S2-C3-N4 -1°; N4-C5-C6-N7 -60°; C5-C6-N7-H15 56°, 0.0
2: C1-S2-C3-N4 -6°; N4-C5-C6-N7 164°; C5-C6-N7-H15 173°, 2.6
3: C1-S2-C3-N4 -1°; N4-C5-C6-N7 60°; C5-C6-N7-H15 -52°, 3.6